## Reaction enthalpies from bond strengths (calculated, gas phase, 298.15 K, bond dissociation enthalpies in kJ/mol, ±2 kJ/mol)

CS(=O)(=O)c1nc(Cl)co1 + ClCl -> Cl + CS(=O)(=O)c1nc(Cl)c(Cl)o1; broken H-C in CS(=O)(=O)c1nc(Cl)co1 518, Cl-Cl in ClCl 242; formed H-Cl in Cl 431, C-Cl in CS(=O)(=O)c1nc(Cl)c(Cl)o1 430; ΔH 760 - 861 = -101 kJ/mol

O=[N+]([O-])c1nc(C(F)(F)F)co1 + ClCl -> O=[N+]([O-])c1nc(C(F)(F)F)c(Cl)o1 + Cl; broken C-H in O=[N+]([O-])c1nc(C(F)(F)F)co1 518, Cl-Cl in ClCl 242; formed C-Cl in O=[N+]([O-])c1nc(C(F)(F)F)c(Cl)o1 421, H-Cl in Cl 431; ΔH 760 - 852 = -92 kJ/mol